Conformers of COCC[C@@H](CN)CO, calculated (isolated molecules, atoms numbered as in the SMILES, hydrogens last, ±0.4 kJ/mol)

| conformer | shape | ΔE (kJ/mol) |
| --- | --- | --- |
| 1 | C1-O2-C3-C4 -178°; O2-C3-C4-C5 78°; C3-C4-C5-C6 -176°; C4-C5-C6-N7 57°; C5-C6-N7-H20 55°; hydrogen bond N7-H···O9 2.23 Å; hydrogen bond O9-H···O2 1.99 Å | 0.00 |
| 2 | C1-O2-C3-C4 -179°; O2-C3-C4-C5 -70°; C3-C4-C5-C6 -50°; C4-C5-C6-N7 -53°; C5-C6-N7-H20 178°; hydrogen bond O9-H···O2 1.82 Å | 1.06 |
| 3 | C1-O2-C3-C4 -179°; O2-C3-C4-C5 78°; C3-C4-C5-C6 -176°; C4-C5-C6-N7 -60°; C5-C6-N7-H20 172°; hydrogen bond O9-H···O2 2.02 Å | 1.38 |
| 4 | C1-O2-C3-C4 -177°; O2-C3-C4-C5 -68°; C3-C4-C5-C6 -58°; C4-C5-C6-N7 -177°; C5-C6-N7-H20 169°; hydrogen bond O9-H···O2 1.86 Å | 2.15 |
| 5 | C1-O2-C3-C4 -177°; O2-C3-C4-C5 -76°; C3-C4-C5-C6 70°; C4-C5-C6-N7 -178°; C5-C6-N7-H20 73°; hydrogen bond O9-H···N7 1.94 Å | 2.87 |